## Computed effects of one substituent (isolated molecules, 298.15 K, from a machine-learned potential, ±0.5 kcal/mol)

### Bond dissociation enthalpy

| substituent | molecule | product | bond dissociation enthalpy (kcal/mol) |
| --- | --- | --- | --- |
| methoxycarbonyl | COC(=O)COC(=O)C(N)CO | COC(=O)CO[C]=O + N[CH]CO | 89.8 |
| phenyl | NC(CO)C(=O)OCc1ccccc1 | N[CH]CO + O=[C]OCc1ccccc1 | 88.0 |
| acetamido | CC(=O)NCOC(=O)C(N)CO | CC(=O)NCO[C]=O + N[CH]CO | 88.3 |
| aminomethyl | NCCOC(=O)C(N)CO | NCCO[C]=O + N[CH]CO | 87.3 |
| ethyl | CCCOC(=O)C(N)CO | CCCO[C]=O + N[CH]CO | 87.5 |

### Deprotonation enthalpy

| substituent | molecule | product | deprotonation enthalpy (kcal/mol) |
| --- | --- | --- | --- |
| mercapto | NCNC(=S)NS | NC[N-]C(=S)NS | 340.9 |
| isopropyl | CC(C)NC(=S)NCN | CC(C)NC(=S)[N-]CN | 344.1 |
| H | NCNC(N)=S | NC[N-]C(N)=S | 343.4 |
| 2-oxopropyl | CC(=O)CNC(=S)NCN | CC(=O)CNC(=S)[N-]CN | 339.9 |
| carboxy | NCNC(=S)NC(=O)O | NC[N-]C(=S)NC(=O)O | 328.8 |

| substituent | molecule | product | deprotonation enthalpy (kcal/mol) |
| --- | --- | --- | --- |
| hydroxymethyl | O=C(CCO)CC(=O)OO | O=C([CH-]C(=O)OO)CCO | 324.2 |
| acetyl | CC(=O)CC(=O)CC(=O)OO | CC(=O)CC(=O)[CH-]C(=O)OO | 328.3 |
| H | CC(=O)CC(=O)OO | CC(=O)[CH-]C(=O)OO | 331.2 |
| methylsulfonyl | CS(=O)(=O)CC(=O)CC(=O)OO | CS(=O)(=O)CC(=O)[CH-]C(=O)OO | 320.2 |
| methoxycarbonyl | COC(=O)CC(=O)CC(=O)OO | COC(=O)CC(=O)[CH-]C(=O)OO | 326.5 |